**Geometry, calculated (gas phase, Å, at the energy minimum)**

CC(=O)c1cccc(C(=O)NCC(C)C)c1, C13H17NO2

Rotational constants (GHz): 1.048, 0.235, 0.206

33
CC(=O)c1cccc(C(=O)NCC(C)C)c1 C13H17NO2
H -1.7715 -4.3222 -1.1162
C -1.2162 -2.5586 -2.1982
O -0.1358 -3.3846 2.3731
C 0.7333 0.4237 -0.9934
H -1.6879 -2.8833 -3.1144
H 0.2300 3.3031 -0.9846
H 0.5651 0.5938 1.0301
H -1.1852 4.3232 0.7935
C 1.4291 4.7701 0.0139
H -2.3779 -5.0425 1.0646
H 0.4859 -1.4536 1.0844
N 0.9703 1.0012 0.2085
H -0.1062 3.6817 2.0308
C -0.6513 -2.9575 0.1143
H 1.8794 4.9472 0.9931
H 0.7814 5.6165 -0.2113
H -0.4993 -0.6961 -3.0180
C 1.5945 2.3071 0.2976
C -1.2627 -3.3701 -1.0681
C -1.3208 -5.1450 1.3094
C 0.6430 3.4667 0.0130
H 2.0115 2.4081 1.3016
H 2.2283 4.7496 -0.7267
C -0.0001 -1.7233 0.1566
H -1.0646 2.5838 1.0290
H 2.4163 2.3269 -0.4168
C 0.0434 -0.9081 -0.9670
O 1.0595 0.9473 -2.0481
C -0.4944 3.5127 1.0235
C -0.5617 -1.3371 -2.1504
C -0.6569 -3.7930 1.3545
H -1.2149 -5.6181 2.2798
H -0.8637 -5.7696 0.5421

CC(=O)c1cccc(C(=O)NCCN)c1, C11H14N2O2

Rotational constants (GHz): 0.887, 0.333, 0.249

29
CC(=O)c1cccc(C(=O)NCCN)c1 C11H14N2O2
H 0.2519 -1.8925 -4.8237
H 1.5211 -2.1654 2.1178
C 0.7270 -0.4803 3.2069
H -1.8298 2.8992 3.5469
H -1.5699 4.3891 2.6120
H 0.1649 -2.9955 -2.6216
C 1.0369 -1.2012 2.0636
C -1.1303 3.4442 2.9131
H 0.6412 -0.3508 -4.0596
O 1.9135 -2.4241 -0.3032
C -0.8058 2.6433 1.6778
H 1.7202 -2.2158 -2.8535
N -1.3079 -0.9492 -3.6786
H -0.1123 1.3242 3.9974
O -1.0500 3.0767 0.5695
H -0.3694 -0.6487 -1.5400
C 0.6569 -2.0231 -2.7303
N 0.4600 -1.2196 -1.5453
C 0.1291 0.5620 0.6993
H -1.8818 -1.7813 -3.7217
C 1.0896 -1.5249 -0.3879
H -0.2295 3.6269 3.4985
H -1.6575 -0.3140 -4.3816
H 0.9569 -0.8869 4.1812
H -0.0939 1.0126 -0.2582
C 0.1210 0.7680 3.1008
C 0.7291 -0.6866 0.8025
C 0.0944 -1.2843 -3.9281
C -0.1756 1.2981 1.8462

CC(=O)c1cccc(C(=O)NCF)c1, C10H10FNO2

Rotational constants (GHz): 1.197, 0.367, 0.288

24
CC(=O)c1cccc(C(=O)NCF)c1 C10H10FNO2
H 3.0882 1.0848 2.8015
H 1.6221 1.5779 3.6389
C 0.2940 -1.9051 1.6216
H -0.0090 1.2480 -0.5832
O -2.2217 -1.8803 -1.7079
F -3.1119 0.8970 -3.5008
H -1.5009 0.3918 -4.5648
C 0.0714 0.3390 -0.0030
C 2.2680 1.8024 2.7904
O 1.4136 2.6455 0.7416
C -0.4656 -1.9600 0.4640
C 1.4980 1.7009 1.5001
C -1.4224 -0.9739 -1.5862
C -0.5737 -0.8373 -0.3604
H -0.9904 -2.8594 0.1768
H -2.4743 -0.9643 -3.8901
H 1.5294 -0.6911 2.8813
H -0.5583 0.6977 -2.4175
H 0.3797 -2.7777 2.2528
H 2.6628 2.8082 2.8847
C 0.8321 0.4034 1.1656
N -1.2173 -0.0422 -2.5713
C -2.0564 0.0200 -3.7087
C 0.9426 -0.7251 1.9748